# Reaction enthalpies from bond strengths (computed, isolated molecules, 298.15 K, bond dissociation enthalpies in kcal/mol, ±0.5 kcal/mol)

OCC(O)CS + ClCl (chlorine) -> SCCl + OCC(O)Cl: ΔH -20.8 kcal/mol
  broken: C-C in OCC(O)CS 81.9, Cl-Cl in ClCl (chlorine) 57.8
  formed: C-Cl in SCCl 76.0, C-Cl in OCC(O)Cl 84.5

NCOC(=O)C(N)CO + C (methane) -> CCOC(=O)C(N)CO + N (ammonia): ΔH -2.2 kcal/mol
  broken: C-N in NCOC(=O)C(N)CO 91.0, C-H in C (methane) 104.7
  formed: C-C in CCOC(=O)C(N)CO 90.7, N-H in N (ammonia) 107.2